Bond dissociation enthalpy by substituent, computed (isolated molecules, 298.15 K, ±0.02 eV)

substituent,molecule,product,bond dissociation enthalpy (eV)
dimethylamino,COc1ccc2ccc(N(C)C)nc2c1,COc1[c]c2nc(N(C)C)ccc2cc1 + [H],4.983
amino,COc1ccc2ccc(N)nc2c1,COc1[c]c2nc(N)ccc2cc1 + [H],4.988
methoxy,COc1ccc2ccc(OC)nc2c1,COc1[c]c2nc(OC)ccc2cc1 + [H],4.988
methylthio,COc1ccc2ccc(SC)nc2c1,COc1[c]c2nc(SC)ccc2cc1 + [H],4.991
acetamido,COc1ccc2ccc(NC(C)=O)nc2c1,COc1[c]c2nc(NC(C)=O)ccc2cc1 + [H],4.992
phenyl,COc1ccc2ccc(-c3ccccc3)nc2c1,COc1[c]c2nc(-c3ccccc3)ccc2cc1 + [H],4.994
methyl,COc1ccc2ccc(C)nc2c1,COc1[c]c2nc(C)ccc2cc1 + [H],4.995
carbamoyl,COc1ccc2ccc(C(N)=O)nc2c1,COc1[c]c2nc(C(N)=O)ccc2cc1 + [H],4.995
vinyl,C=Cc1ccc2ccc(OC)cc2n1,C=Cc1ccc2ccc(OC)[c]c2n1 + [H],4.996
hydroxymethyl,COc1ccc2ccc(CO)nc2c1,COc1[c]c2nc(CO)ccc2cc1 + [H],4.996
H,COc1ccc2cccnc2c1,COc1[c]c2ncccc2cc1 + [H],5.000
acetyl,COc1ccc2ccc(C(C)=O)nc2c1,COc1[c]c2nc(C(C)=O)ccc2cc1 + [H],5.001
ethynyl,C#Cc1ccc2ccc(OC)cc2n1,C#Cc1ccc2ccc(OC)[c]c2n1 + [H],5.007
formyl,COc1ccc2ccc(C=O)nc2c1,COc1[c]c2nc(C=O)ccc2cc1 + [H],5.007
fluoro,COc1ccc2ccc(F)nc2c1,COc1[c]c2nc(F)ccc2cc1 + [H],5.008
methoxycarbonyl,COC(=O)c1ccc2ccc(OC)cc2n1,COC(=O)c1ccc2ccc(OC)[c]c2n1 + [H],5.008
methylsulfonyl,COc1ccc2ccc(S(C)(=O)=O)nc2c1,COc1[c]c2nc(S(C)(=O)=O)ccc2cc1 + [H],5.010
chloro,COc1ccc2ccc(Cl)nc2c1,COc1[c]c2nc(Cl)ccc2cc1 + [H],5.010
bromo,COc1ccc2ccc(Br)nc2c1,COc1[c]c2nc(Br)ccc2cc1 + [H],5.012
cyano,COc1ccc2ccc(C#N)nc2c1,COc1[c]c2nc(C#N)ccc2cc1 + [H],5.021

substituent,molecule,product,bond dissociation enthalpy (eV)
isopropenyl,C=C(C)CC(O)Cl,C=C(C)[CH]C(O)Cl + [H],3.804
ethynyl,C#CCC(O)Cl,C#C[CH]C(O)Cl + [H],3.914
4-cyanophenyl,N#Cc1ccc(CC(O)Cl)cc1,N#Cc1ccc([CH]C(O)Cl)cc1 + [H],3.923
amino,NCC(O)Cl,N[CH]C(O)Cl + [H],4.075
mercapto,OC(Cl)CS,OC(Cl)[CH]S + [H],4.124
carboxy,O=C(O)CC(O)Cl,O=C(O)[CH]C(O)Cl + [H],4.157
hydroxymethyl,OCCC(O)Cl,OC[CH]C(O)Cl + [H],4.366
H,CC(O)Cl,[CH2]C(O)Cl + [H],4.442

substituent,molecule,product,bond dissociation enthalpy (eV)
trifluoromethoxy,COOC(=O)COC(F)(F)F,CO[O] + O=[C]COC(F)(F)F,3.323
amino,COOC(=O)CN,CO[O] + NC[C]=O,3.326
nitro,COOC(=O)C[N+](=O)[O-],CO[O] + O=[C]C[N+](=O)[O-],3.327
propynyl,CC#CCC(=O)OOC,CC#CC[C]=O + CO[O],3.329
dihydroxyboryl,COOC(=O)CB(O)O,CO[O] + O=[C]CB(O)O,3.343
methylthio,COOC(=O)CSC,CO[O] + CSC[C]=O,3.346
cyano,COOC(=O)CC#N,CO[O] + N#CC[C]=O,3.354
acetoxy,COOC(=O)COC(C)=O,CO[O] + CC(=O)OC[C]=O,3.355
tert-butyl,COOC(=O)CC(C)(C)C,CO[O] + CC(C)(C)C[C]=O,3.358
H,COOC(C)=O,CO[O] + C[C]=O,3.358
cyclopropyl,COOC(=O)CC1CC1,CO[O] + O=[C]CC1CC1,3.368
cyclobutyl,COOC(=O)CC1CCC1,CO[O] + O=[C]CC1CCC1,3.370
4-aminophenyl,COOC(=O)Cc1ccc(N)cc1,CO[O] + Nc1ccc(C[C]=O)cc1,3.372
4-cyanophenyl,COOC(=O)Cc1ccc(C#N)cc1,CO[O] + N#Cc1ccc(C[C]=O)cc1,3.374
phenyl,COOC(=O)Cc1ccccc1,CO[O] + O=[C]Cc1ccccc1,3.375
4-methylphenyl,COOC(=O)Cc1ccc(C)cc1,CO[O] + Cc1ccc(C[C]=O)cc1,3.375
ethyl,CCCC(=O)OOC,CCC[C]=O + CO[O],3.376
carboxy,COOC(=O)CC(=O)O,CO[O] + O=[C]CC(=O)O,3.387
aminomethyl,COOC(=O)CCN,CO[O] + NCC[C]=O,3.391
carboxymethyl,COOC(=O)CCC(=O)O,CO[O] + O=[C]CCC(=O)O,3.428